# Isomers (calculated, isolated molecules, 298.15 K, ±0.3 kcal/mol)

## C14H12N2O2

| isomer | relative enthalpy (kcal/mol) |
| --- | --- |
| N#Cc1ccc([C@@H]2C(=O)NC(=O)[C@@H]2C2CC2)cc1 | 1.0 |
| N#Cc1ccc([C@@H]2C(=O)NC(=O)[C@H]2C2CC2)cc1 | 0.0 |

## C12H17F3N4S

| isomer | relative enthalpy (kcal/mol) |
| --- | --- |
| CC[C@@]12CCC[C@H]1C[C@@H](Sc1nnnn1C(F)(F)F)C2 | 11.4 |
| CC[C@@]12CCC[C@H]1C[C@H](Sc1nnnn1C(F)(F)F)C2 | 11.2 |
| CC[C@@]12CCC[C@@H]1C[C@@H](Sc1nnnn1C(F)(F)F)C2 | 0.8 |
| CC[C@@]12CCC[C@@H]1C[C@H](Sc1nnnn1C(F)(F)F)C2 | 0.0 |

## C8H11NO5

| isomer | relative enthalpy (kcal/mol) |
| --- | --- |
| CC(=O)N/C=C/C(=O)OCOC(C)=O | 4.6 |
| CC(=O)N/C=C\C(=O)OCOC(C)=O | 0.0 |